Calculated electron affinities of radicals (gas phase, 298.15 K, from a machine-learned potential, ±0.02 eV)

radical: anion; electron affinity (eV)
[NH]c1ncccc1F: [NH-]c1ncccc1F; 2.191
[NH]c1ncccc1-c1ccco1: [NH-]c1ncccc1-c1ccco1; 2.226
[NH]c1cccnc1C(F)F: [NH-]c1cccnc1C(F)F; 2.267
[NH]c1cccnc1O[N+](=O)[O-]: [NH-]c1cccnc1O[N+](=O)[O-]; 2.471
[NH]c1cccnc1C=O: [NH-]c1cccnc1C=O; 2.541
Nc1cccnc1OP([O])(=O)O: Nc1cccnc1OP(=O)([O-])O; 3.804